A distorted molecule: computed positions (pm), relaxed positions (pm), forces (nN, ±0.014) and work on the way back, half of force times distance (zJ); atoms in the order of the SMILES, hydrogens last

## C[S@](=O)CC(=S)OCc1ccc(C#N)cc1

atom x y z x0 y0 z0 Fx Fy Fz work
C1 264.9 -110.0 60.1 266.5 -112.8 53.3 -1.820 -3.539 -7.205 28
S2 211.3 -93.4 217.8 223.6 -95.3 226.5 8.738 3.567 7.112 81
O3 90.4 -157.8 252.7 87.3 -150.4 242.6 -6.604 -2.089 -0.568 5
C4 209.3 98.0 247.2 213.3 88.3 233.7 3.638 -0.373 -10.353 79
C5 117.9 152.5 132.6 120.3 147.8 133.4 2.918 2.302 0.226 -2
S6 172.8 230.2 -14.7 168.7 215.0 -7.2 -1.724 -2.728 4.178 40
O7 -4.2 136.0 175.3 -5.3 134.4 175.2 -2.753 0.312 -1.459 1
C8 -118.9 175.3 90.8 -111.1 173.3 86.2 10.084 -2.374 -10.107 65
C9 -136.6 58.6 -43.1 -133.0 71.3 -22.1 6.516 -2.006 29.614 310
C10 -126.9 -70.8 7.2 -122.8 -64.8 6.4 1.698 0.786 -2.818 7
C11 -136.8 -158.2 -100.5 -146.5 -158.4 -93.2 0.313 -2.848 6.214 21
C12 -168.4 -117.8 -222.9 -181.4 -116.1 -221.6 -5.098 3.909 -5.711 33
C13 -213.6 -210.7 -327.4 -205.6 -213.0 -324.7 1.803 -1.627 -0.673 8
N14 -231.6 -294.1 -408.2 -225.0 -291.0 -408.0 -0.071 2.205 1.855 3
C15 -201.6 21.8 -243.3 -191.9 20.0 -250.4 2.535 -4.438 -6.388 39
C16 -172.1 108.8 -145.1 -167.0 113.0 -150.6 -6.565 13.376 -18.531 62
H17 179.3 -78.0 -11.3 183.8 -78.7 -8.7 2.566 -0.758 0.910 7
H18 360.0 -56.1 37.9 356.7 -55.9 31.9 -1.388 -0.599 0.644 0
H19 279.6 -230.4 45.9 284.1 -218.9 38.1 -0.403 4.762 0.520 24
H20 173.9 106.2 344.9 178.3 107.5 335.0 -0.486 0.830 2.318 -12
H21 321.2 131.2 208.5 314.6 125.0 219.9 -4.322 -1.378 2.952 35
H22 -193.7 172.5 152.4 -198.0 180.3 151.2 -7.109 0.352 5.092 14
H23 -87.1 266.6 33.5 -88.6 270.9 43.5 -1.247 -0.791 1.715 8
H24 -91.2 -93.2 110.3 -93.0 -97.5 105.1 -0.886 -0.037 -1.657 5
H25 -136.5 -259.7 -75.2 -138.3 -264.0 -72.0 0.552 -2.505 -0.218 5
H26 -204.6 53.7 -349.0 -217.6 51.9 -350.3 -1.323 -0.207 1.106 8
H27 -181.4 224.9 -168.3 -172.2 218.6 -173.2 0.442 -4.099 1.232 12

Sum of the work: 888 zJ. Energy above the relaxed shape: 895 zJ